Calculated bonds broken and formed (gas phase, 298.15 K, bond dissociation enthalpies in kcal/mol, machine-learned potential, ±0.5 kcal/mol)

CC(=O)Oc1ccc(F)nn1 + hydrogen bromide (Br) → bromomethane (CBr) + O=COc1ccc(F)nn1: ΔH 13.3 kcal/mol
  broken: C-C in CC(=O)Oc1ccc(F)nn1 94.1, Br-H in hydrogen bromide (Br) 87.2
  formed: C-Br in bromomethane (CBr) 70.2, C-H in O=COc1ccc(F)nn1 97.8